## Calculated deprotonation enthalpies (isolated molecules, 298.15 K, ±2 kJ/mol)

### CCCC(=O)C(=O)CS

{"ion_formed": "CCCC(=O)C(=O)C[S-]", "atom": "S", "deprotonation_enthalpy_kj_per_mol": 1403.5}
{"ion_formed": "CCCC(=O)C(=O)[CH-]S", "atom": "C", "deprotonation_enthalpy_kj_per_mol": 1429.1}

### C=CC1CNCCO1

{"ion_formed": "C=CC1C[N-]CCO1", "atom": "N", "deprotonation_enthalpy_kj_per_mol": 1609.3}